Bond lengths and angles (calculated, gas phase, atoms numbered as in the SMILES, hydrogens last)

Nc1nncnc1OC(=O)c1cccc2snnc12:

bond	length (Å)
N1-C2	1.357
C2:N3	1.327
N3:N4	1.339
N4:C5	1.316
C5:N6	1.353
N6:C7	1.290
C7-O8	1.380
O8-C9	1.363
C9=O10	1.195
C9-C11	1.487
C11:C12	1.379
C12:C13	1.406
C13:C14	1.379
C14:C15	1.402
C15:S16	1.706
S16:N17	1.700
N17:N18	1.274
N18:C19	1.383
C7:C2	1.414
C19:C11	1.409
C19:C15	1.402

angle	value (degrees)
N1-C2-N3	119.7
N1-C2-C7	121.1
N3-C2-C7	119.2
C2-N3-N4	118.7
N3-N4-C5	118.9
N4-C5-N6	126.2
C5-N6-C7	114.1
N6-C7-O8	120.4
N6-C7-C2	123.0
O8-C7-C2	116.6
C7-O8-C9	116.8
O8-C9-O10	124.5
O8-C9-C11	110.4
O10-C9-C11	125.1

CC(C)[C@H]1Cc2nnn(C(=O)NC#N)c2NC[C@@H]1B(O)O:

bond	length (Å)
C1-C2	1.526
C2-C3	1.525
C2-C4	1.542
C4-C5	1.536
C5-C6	1.493
C6:N7	1.368
N7:N8	1.287
N8:N9	1.380
N9-C10	1.397
C10=O11	1.203
C10-N12	1.374
N12-C13	1.343
C13#N14	1.157
N9:C15	1.364
C15-N16	1.374
N16-C17	1.475
C17-C18	1.533
C18-B19	1.587
B19-O20	1.363
B19-O21	1.362
C18-C4	1.558
C15:C6	1.375

angle	value (degrees)
C1-C2-C3	110.3
C1-C2-C4	112.8
C3-C2-C4	111.4
C2-C4-C5	112.2
C2-C4-C18	110.1
C5-C4-C18	113.9
C4-C5-C6	111.2
C5-C6-N7	123.8
C5-C6-C15	128.1
N7-C6-C15	107.9
C6-N7-N8	110.7
N7-N8-N9	106.7
N8-N9-C10	121.6
N8-N9-C15	110.1

O=C/C=N/CB(O)O:

bond	length (Å)
O1=C2	1.208
C2-C3	1.483
C3=N4	1.270
N4-C5	1.452
C5-B6	1.585
B6-O7	1.357
B6-O8	1.358

angle	value (degrees)
O1-C2-C3	122.6
C2-C3-N4	118.5
C3-N4-C5	118.3
N4-C5-B6	109.9
C5-B6-O7	118.5
C5-B6-O8	121.2
O7-B6-O8	120.3

O=C(O)c1nccnn1:

bond	length (Å)
O1=C2	1.194
C2-O3	1.336
C2-C4	1.516
C4:N5	1.337
N5:C6	1.320
C6:C7	1.399
C7:N8	1.324
N8:N9	1.331
N9:C4	1.327

angle	value (degrees)
O1-C2-O3	123.6
O1-C2-C4	122.8
O3-C2-C4	113.5
C2-C4-N5	118.2
C2-C4-N9	115.1
N5-C4-N9	126.8
C4-N5-C6	113.9
N5-C6-C7	121.1
C6-C7-N8	121.8
C7-N8-N9	117.2
N8-N9-C4	119.2

O[C@H](c1nnncc1S)[C@]1(/C=C/[C@@H]2CCCO2)CCON1:

bond	length (Å)
O1-C2	1.402
C2-C3	1.510
C3:N4	1.337
N4:N5	1.318
N5:N6	1.321
N6:C7	1.332
C7:C8	1.390
C8-S9	1.749
C2-C10	1.559
C10-C11	1.496
C11=C12	1.332
C12-C13	1.497
C13-C14	1.523
C14-C15	1.525
C15-C16	1.521
C16-O17	1.431
C10-C18	1.538
C18-C19	1.532
C19-O20	1.441
O20-N21	1.427
C8:C3	1.393
N21-C10	1.471
O17-C13	1.434

angle	value (degrees)
O1-C2-C3	110.8
O1-C2-C10	110.3
C3-C2-C10	111.7
C2-C3-N4	113.8
C2-C3-C8	125.6
N4-C3-C8	120.6
C3-N4-N5	122.1
N4-N5-N6	120.4
N5-N6-C7	119.5
N6-C7-C8	123.3
C7-C8-S9	118.6
C7-C8-C3	114.1
S9-C8-C3	127.2
C2-C10-C11	110.2

O[C@H](c1nnncc1S)[C@]1(/C=C\[C@@H]2CCCO2)CCON1:

bond	length (Å)
O1-C2	1.406
C2-C3	1.508
C3:N4	1.336
N4:N5	1.318
N5:N6	1.320
N6:C7	1.333
C7:C8	1.390
C8-S9	1.750
C2-C10	1.555
C10-C11	1.505
C11=C12	1.335
C12-C13	1.495
C13-C14	1.518
C14-C15	1.525
C15-C16	1.527
C16-O17	1.435
C10-C18	1.553
C18-C19	1.524
C19-O20	1.433
O20-N21	1.428
C8:C3	1.394
N21-C10	1.473
O17-C13	1.440

angle	value (degrees)
O1-C2-C3	110.9
O1-C2-C10	110.2
C3-C2-C10	111.7
C2-C3-N4	113.8
C2-C3-C8	125.6
N4-C3-C8	120.6
C3-N4-N5	122.1
N4-N5-N6	120.3
N5-N6-C7	119.5
N6-C7-C8	123.3
C7-C8-S9	118.6
C7-C8-C3	114.1
S9-C8-C3	127.2
C2-C10-C11	111.4